**Calculated heats of reaction (isolated molecules, 298.15 K, ±1.7 to 4 kJ/mol)**

reaction	type	reaction enthalpy (kJ/mol)
C=C(C)S + water, O → CC(S)CO	addition of water to the C=C bond	-34.9
NCC1COC(C(=O)O)C1 + methane, C → CC1CC(CN)CO1 + formic acid, O=CO	exchange of groups with methane	30.2
C1CC(C2CS2)C1 + hydrogen, [H][H] → CCCCC1CS1	opening of the four-membered ring with hydrogen	-140.2
COc1csc(-c2ccccc2)n1 + nitric acid, O[N+](=O)[O-] → COc1csc(-c2ccccc2[N+](=O)[O-])n1 + water, O	nitration of the aromatic ring with nitric acid	-102.3